# Geometry (computed, isolated molecules, Å, at the energy minimum)

33
C12H17NO3
H 1.285 1.858 0.240
H -4.233 2.913 -1.818
O 0.661 -0.233 3.232
N 1.380 -1.072 -0.169
H 1.896 -2.378 -2.444
C 0.217 1.737 0.110
O -2.560 3.783 -0.952
H 0.553 -2.992 -0.437
O 2.478 -0.015 1.952
C 1.541 -2.527 -0.313
C 0.429 -0.665 0.873
C -2.537 1.474 -0.189
H -0.250 -1.480 1.138
H 1.075 -0.685 -1.053
H -4.289 4.655 -1.475
H 2.292 -4.200 0.804
H 1.610 -2.941 1.825
H -0.071 3.755 -0.576
C 1.185 -0.294 2.156
H 3.359 -2.360 -1.452
H 3.188 -2.700 1.071
C -1.915 2.679 -0.498
H -3.604 1.352 -0.290
H -2.256 -0.530 0.509
H 2.626 -0.242 1.010
H -4.448 3.486 -0.145
C 2.195 -3.122 0.923
C 2.368 -2.799 -1.556
C -0.392 0.514 0.416
C -3.964 3.690 -1.101
C -1.766 0.403 0.264
C -0.532 2.807 -0.343
H 2.479 -3.872 -1.709
SMILES: COc1ccc([C@@H](NC(C)C)C(=O)O)cc1

27
C11H14OS
H 1.293 -0.775 0.510
H -0.255 0.744 2.316
H 0.902 -3.794 1.168
H 0.602 4.323 -2.486
H -1.250 2.871 -3.258
H 1.809 3.761 -0.399
C 1.276 -3.612 0.163
C 0.321 3.449 -1.915
C 0.638 2.010 -0.009
H 1.289 -4.539 -0.405
C 0.999 3.133 -0.742
S 0.151 -2.493 -0.680
H -1.682 -0.494 -0.085
H -1.884 0.876 -1.951
C -0.718 2.634 -2.348
C -1.077 1.510 -1.610
O -1.211 -3.066 -0.530
C 0.272 -1.161 0.527
H 2.272 -3.172 0.185
C -0.406 1.184 -0.432
H -1.916 0.118 2.285
C -0.914 -0.006 1.882
H 0.430 -1.626 2.731
C -0.783 -0.042 0.339
H -1.047 -2.194 1.902
C -0.285 -1.415 1.940
H 1.175 1.777 0.902
SMILES: C[S@@](=O)[C@@H]1CC[C@H]1c1ccccc1

27
C11H14OS
H 0.360 -0.677 -3.114
H 0.995 -1.924 0.538
C 0.891 0.157 0.001
H -2.174 0.077 2.020
C 2.901 0.507 1.926
O -2.926 1.372 -1.208
H 3.674 0.641 2.669
H -2.104 -0.763 -2.729
C -0.011 -1.054 -2.165
H 2.818 2.586 1.396
H -1.823 -2.423 -2.143
C -1.490 -0.767 -0.646
H -1.356 -1.504 0.147
H 2.753 -1.614 2.227
C 1.422 1.421 0.258
H -3.034 1.602 1.675
C -2.295 0.894 1.310
H 1.046 2.272 -0.295
C 1.387 -0.932 0.723
C -0.186 -0.020 -1.023
H -0.471 0.944 -1.448
H 0.608 -1.890 -1.840
C 2.420 1.598 1.212
C 2.382 -0.760 1.677
H -1.346 1.396 1.131
S -2.927 0.244 -0.241
C -1.514 -1.385 -2.057
SMILES: C[S@@](=O)[C@H]1CC[C@@H]1c1ccccc1

46
C14H28NO2P
H -4.234 -1.493 -2.165
O 1.844 -0.376 2.582
H 3.329 -1.769 2.489
C -0.632 -2.818 0.458
P -0.292 -1.353 -0.601
H -1.993 1.510 -2.197
N 2.363 1.627 0.264
C 1.911 2.761 0.860
H -0.139 -0.689 2.140
H 3.947 3.226 1.460
C 1.500 0.741 -0.497
H -4.362 0.194 0.379
C 1.088 -0.504 0.333
H 3.283 1.306 0.511
H -1.329 0.745 0.057
H 1.536 -0.259 -2.416
H 3.129 -0.071 -1.684
H -2.624 -2.178 -1.952
H 0.604 1.333 -0.686
H 2.747 3.192 2.759
C -2.857 -0.175 -1.142
C -3.391 -1.565 -1.476
O 0.766 3.166 0.729
H -1.556 -0.062 -2.879
C 2.284 -1.464 0.572
H 3.214 -1.012 0.225
H 2.182 -2.418 0.055
H 0.186 -3.534 0.393
C -2.363 0.507 -2.416
C -1.717 -0.264 -0.114
H -2.119 -0.612 0.843
C 2.161 0.410 -1.829
H -4.808 0.768 -1.231
C 2.329 -1.613 2.090
H -3.735 -2.079 -0.576
H 0.459 0.955 1.873
C -3.979 0.662 -0.530
C 0.707 -0.099 1.776
H -1.525 -3.303 0.065
C 2.921 3.477 1.722
H 2.767 4.547 1.630
H 1.681 -2.432 2.423
H -0.810 -2.569 1.505
H 2.324 1.327 -2.391
H -3.621 1.660 -0.272
H -3.175 0.595 -3.138
SMILES: CC(=O)N[C@@H](C)[C@@]1([P@@](C)CC(C)(C)C)CCOC1